Electron affinities of radicals (computed, gas phase, 298.15 K, ±0.5 kcal/mol)

radical	anion	electron affinity (kcal/mol)
O=C(O)[CH]n1cncn1	O=C(O)[CH-]n1cncn1	55.3
[O]C(=O)Cn1cncn1	O=C([O-])Cn1cncn1	97.5